Enthalpies of isomers, calculated (gas phase, 298.15 K)

**C8H15NO2 (±0.2 kcal/mol)**

isomer,enthalpy above the lowest of these (kcal/mol)
NC[C@@H]1CCCC[C@@H]1C(=O)O,0.2
NC[C@@H]1CCCC[C@H]1C(=O)O,0.0

**C12H11N3O2 (±0.7 kcal/mol)**

isomer,enthalpy above the lowest of these (kcal/mol)
O=C(Nc1cccc(NO)c1)c1ccccn1,42.2
COC(=O)[C@@H]1Cc2ccc3ccnnc3c2N1,34.8
NC(=O)c1ccc(C(=O)Nc2cc[nH]c2)cc1,0.0

**C15H18F3N3O3 (±0.3 kcal/mol)**

isomer,enthalpy above the lowest of these (kcal/mol)
CCO[C@@H](C(=O)[C@H]1CN(C(F)(F)F)CN1)c1ccnc(C(C)=O)c1,0.2
CCO[C@@H](C(=O)[C@@H]1CN(C(F)(F)F)CN1)c1ccnc(C(C)=O)c1,0.0

**C8H14O2 (±0.5 kcal/mol)**

isomer,enthalpy above the lowest of these (kcal/mol)
C=CC[C@@H](O)[C@@H](O)CC=C,26.4
C=C[C@@H]1C[C@@H](C)[C@H](OC)O1,20.8
C=C[C@@H]1CCC[C@@H](OC)O1,20.3
CCCC(=O)/C=C\CCO,11.9
CCC/C=C/C(=O)CCO,10.0
CC(C)[C@@H]1CO[C@@H](C=O)C1,9.7
O=C[C@@H]1CCC[C@@H](CO)C1,0.4
O=C[C@@H]1CCCC[C@H]1CO,0.0

**C12H8N2O (±0.2 kcal/mol)**

isomer,enthalpy above the lowest of these (kcal/mol)
N#C/C=C/[C@@H](C=O)c1ccc(C#N)cc1,1.5
N#C/C=C\[C@@H](C=O)c1ccc(C#N)cc1,0.0

**C5H9NO4 (±0.5 kcal/mol)**

isomer,enthalpy above the lowest of these (kcal/mol)
CC(=O)ON[C@@H](C)C(=O)O,38.4
COC[C@@H](NC=O)C(=O)O,20.7
CC(=O)CN[C@@H](O)C(=O)O,18.6
O=CN[C@@H](CCO)C(=O)O,9.5
COC(=O)N[C@@H](C)C(=O)O,0.0

**C4H12OSSi (±0.3 kcal/mol)**

isomer,enthalpy above the lowest of these (kcal/mol)
C[S@@](=O)CCC[SiH3],42.5
C[Si](C)(C)[C@@H](O)S,0.0

**C3H6O4S (±0.18 kcal/mol)**

isomer,enthalpy above the lowest of these (kcal/mol)
CS(=O)(=O)[C@@H]1O[C@H]1O,3.0
CS(=O)(=O)[C@@H]1O[C@@H]1O,0.0